Proton affinities (computed, isolated molecules, 298.15 K, ±0.6 kcal/mol)

**CC(=O)C1CCC([N+](=O)[O-])C(Cl)C1**

ion formed,atom,proton affinity (kcal/mol)
CC(=[OH+])C1CCC([N+](=O)[O-])C(Cl)C1,O,196.1

**CC(=O)NC1CC(C(N)=O)CCC1C(C)C**

ion formed,atom,proton affinity (kcal/mol)
CC(=O)NC1CC(C(N)=[OH+])CCC1C(C)C,O,223.9
CC(=[OH+])NC1CC(C(N)=O)CCC1C(C)C,O,222.7

**CC(=O)NC1CC(CN)CCC1OC(C)=O**

ion formed,atom,proton affinity (kcal/mol)
CC(=O)OC1CCC(CN)CC1NC(C)=[OH+],O,223.9